## Electron affinities of radicals (calculated, isolated molecules, 298.15 K, ±0.6 kcal/mol)

| radical | anion | electron affinity (kcal/mol) |
| --- | --- | --- |
| CCOc1nncn1C(C)(C)C[N]O | CCOc1nncn1C(C)(C)C[N-]O | 22.8 |
| CCOc1nncn1C(C)(C)CN[O] | CCOc1nncn1C(C)(C)CN[O-] | 23.2 |
| O[N]C1(C(F)F)CC(Oc2ccccc2)CN1 | O[N-]C1(C(F)F)CC(Oc2ccccc2)CN1 | 28.3 |
| [O]NC1(C(F)F)CC(Oc2ccccc2)CN1 | [O-]NC1(C(F)F)CC(Oc2ccccc2)CN1 | 32.3 |
| [O]OCc1ccc([N+](=O)[O-])cc1 | O=[N+]([O-])c1ccc(CO[O-])cc1 | 46.3 |
| ONC1(C(F)F)CC(Oc2ccccc2)C[N]1 | ONC1(C(F)F)CC(Oc2ccccc2)C[N-]1 | 49.5 |
| CN(C)CC(N)(C#N)[CH]C#N | CN(C)CC(N)(C#N)[CH-]C#N | 51.4 |
| CC(C)(C)c1ccc(C(=O)O[O])cc1 | CC(C)(C)c1ccc(C(=O)O[O-])cc1 | 53.9 |
| CN(C)CC([NH])(C#N)CC#N | CN(C)CC([NH-])(C#N)CC#N | 54.4 |
| C#CC1[CH]C(=O)N([N+](=O)[O-])CC1 | C#CC1[CH-]C(=O)N([N+](=O)[O-])CC1 | 58.0 |
| [C]#CC1CCN([N+](=O)[O-])C(=O)C1 | [C-]#CC1CCN([N+](=O)[O-])C(=O)C1 | 82.1 |